Geometry and vibrations (calculated, isolated molecules, Å, at the energy minimum)

C(=C/[C@@H]1CC[C@H]2CCCN[C@@H]21)/[C@H]1CNCN[C@H]2CCCS[C@H]12, C18H31N3S

53
C18H31N3S
H 1.5509 -4.2985 1.3099
H -2.3121 1.4103 -0.8779
H -0.2412 -4.8225 -0.6127
H -3.2849 1.6570 1.4431
S 1.0325 -0.7596 -1.8580
H -2.0963 -0.7541 -1.7415
H 1.8274 -1.9730 0.5407
C -2.3212 1.7475 1.9456
H 0.0081 -2.8808 -1.6989
C 3.2702 -2.3982 -1.7314
H -2.3855 1.1649 2.8634
C 2.5118 -3.4143 -0.8861
C 2.3513 -1.6689 -2.6954
H -2.9046 3.8274 2.3716
H -2.8789 -2.4795 0.3534
H 2.0802 -4.1881 -1.5303
C -1.6345 -0.5475 -0.7803
H -1.3722 3.3431 3.0933
H 3.7514 -1.6683 -1.0770
H -1.0691 5.8009 1.0408
H 2.0030 3.6699 0.3348
N 0.3944 2.5367 -0.4798
H 1.8963 -2.3714 -3.3975
H -1.9058 3.6484 0.1096
N 0.8140 -3.7390 0.9045
C -1.7584 0.6887 -0.2861
H -0.6296 0.4277 1.4968
H -0.6102 -1.4484 0.8646
C -0.9313 -1.7116 -0.1439
H -0.1976 -5.5353 0.9958
H -0.2327 5.0829 -1.1675
H 2.8938 -0.9237 -3.2762
H 0.4166 2.4757 1.6327
C 1.2581 3.7144 -0.4769
C -1.1992 1.2112 1.0003
C -0.2824 -4.5921 0.4576
H -1.6130 -3.7951 1.7184
H 3.2100 -3.9168 -0.2118
N -1.5895 -4.0399 0.7363
H 1.8002 3.7505 -1.4217
H 0.2313 4.9342 1.8506
C 0.4251 4.9801 -0.3017
H 0.9319 1.6974 -0.6624
C -0.4228 4.9239 0.9721
H 1.0852 5.8485 -0.2837
C 0.3181 -2.1586 -0.9362
C -2.0063 3.2329 2.2099
C -1.9472 -2.8736 -0.0531
C -0.2983 2.4443 0.7884
C -1.2254 3.6367 0.9693
C 1.3947 -2.7897 -0.0473
H 4.0589 -2.9025 -2.2945
H -2.1653 -3.2040 -1.0737

Frequencies (harmonic, cm-1): 19, 29, 38, 55, 79, 93, 103, 150, 156, 192, 203, 232, 251, 287, 293, 305, 320, 336, 344, 358, 362, 376, 395, 430, 434, 456, 476, 486, 524, 547, 568, 579, 584, 598, 690, 697, 714, 782, 801, 802, 807, 822, 828, 848, 867, 877, 887, 898, 909, 917, 925, 956, 976, 978, 980, 988, 1000, 1009, 1022, 1043, 1054, 1067, 1082, 1084, 1099, 1104, 1116, 1122, 1128, 1144, 1152, 1161, 1167, 1176, 1189, 1191, 1198, 1224, 1231, 1241, 1242, 1254, 1262, 1280, 1286, 1292, 1301, 1303, 1305, 1320, 1322, 1329, 1340, 1345, 1346, 1352, 1364, 1368, 1371, 1374, 1377, 1384, 1386, 1393, 1406, 1416, 1425, 1449, 1468, 1479, 1483, 1486, 1489, 1491, 1494, 1494, 1496, 1506, 1507, 1510, 1521, 1704, 2875, 2924, 2996, 3004, 3004, 3008, 3013, 3014, 3020, 3028, 3032, 3035, 3036, 3051, 3058, 3067, 3069, 3078, 3080, 3083, 3087, 3089, 3089, 3095, 3102, 3107, 3125, 3151, 3507, 3518, 3545
Zero-point energy: 1263 kJ/mol
Entropy at 298.15 K (vibrations below 60 cm^-1 counted as 60): 608.1 J/(mol K)
Rotational constants (GHz): 0.426, 0.158, 0.127

C(=C/[C@@H]1CC[C@@H]2CCCN[C@H]21)/[C@H]1CNCN[C@H]2CCCS[C@@H]12, C18H31N3S

53
C18H31N3S
C -3.0219 -2.1618 -0.8200
H 3.3785 -1.3888 -1.1784
N 3.6925 -1.0170 0.8398
C 3.2376 -0.5695 -0.4711
H -3.9117 -1.3748 1.6787
C 4.1287 0.0050 1.7667
H 1.2185 -0.9378 0.0803
H -4.7414 -0.9572 -1.2333
H -3.3987 -2.3512 -2.9213
H 0.1689 3.7911 0.2410
C -3.0569 0.3110 0.6544
H -0.2199 -2.1839 -0.6948
H -3.3228 -3.9120 -2.1131
H 2.9157 3.9601 1.5602
C 1.8338 3.8269 1.6149
C 1.4192 1.1581 0.1936
H 0.4008 2.4330 2.3911
C -4.1706 -0.7234 0.8382
C 1.7485 -0.1746 -0.5016
H -2.3743 -0.3611 -1.7630
H -0.1199 -0.7594 -3.3868
H 1.5083 4.8103 -0.2888
C -1.9958 -1.0467 -0.9926
C -0.7599 -1.7643 -1.5484
C 0.1501 -0.8752 -2.3409
H 5.1988 0.1882 1.6465
N 3.4705 1.2830 1.5614
H 3.9726 -0.4066 2.7741
H -2.6592 -2.8088 -0.0083
H 2.9788 -1.5885 1.2657
N -1.7776 -0.2472 0.2019
H 1.4319 4.6602 2.1964
H -3.3654 1.0466 -0.0934
H 3.8611 0.2624 -0.7982
C 1.2581 3.8744 0.2092
H -1.1320 -2.8071 -3.4435
C -1.3637 -2.9285 -2.3859
H -0.9316 -3.8789 -2.0757
H 0.3291 1.1956 0.2748
H -1.4149 -0.8572 0.9297
C 2.0185 1.2734 1.6066
C -4.3633 -1.5803 -0.4160
H 1.8759 2.5293 3.3402
H 1.6581 0.3991 2.1739
C 1.4886 2.5176 2.3185
S 1.9114 2.5660 -0.8489
H -2.8862 0.8527 1.5852
C -2.8892 -2.9131 -2.1345
H -5.0989 -0.2146 1.1049
H -5.1051 -2.3609 -0.2375
C 1.2146 -0.1963 -1.9032
H 1.7477 0.4180 -2.6207
H 3.8635 1.9847 2.1717

Frequencies (harmonic, cm-1): 15, 23, 34, 59, 70, 105, 114, 140, 150, 174, 190, 217, 246, 256, 272, 280, 297, 324, 338, 361, 367, 389, 413, 416, 441, 462, 484, 512, 521, 546, 564, 585, 605, 657, 669, 688, 709, 712, 761, 782, 790, 807, 843, 859, 862, 889, 891, 897, 912, 918, 934, 957, 969, 977, 988, 995, 999, 1008, 1023, 1033, 1055, 1071, 1080, 1089, 1099, 1111, 1114, 1118, 1126, 1142, 1148, 1153, 1159, 1179, 1189, 1200, 1208, 1215, 1237, 1241, 1243, 1252, 1267, 1277, 1292, 1295, 1299, 1306, 1318, 1322, 1323, 1324, 1335, 1339, 1343, 1345, 1366, 1368, 1374, 1376, 1379, 1382, 1387, 1399, 1402, 1407, 1416, 1446, 1469, 1475, 1484, 1487, 1488, 1490, 1493, 1496, 1502, 1502, 1513, 1519, 1526, 1703, 2919, 2952, 2968, 2986, 3001, 3014, 3018, 3020, 3027, 3028, 3030, 3032, 3036, 3038, 3039, 3040, 3060, 3063, 3069, 3074, 3081, 3085, 3091, 3102, 3102, 3108, 3123, 3154, 3461, 3552, 3559
Zero-point energy: 1262 kJ/mol
Entropy at 298.15 K (vibrations below 60 cm^-1 counted as 60): 612.0 J/(mol K)
Rotational constants (GHz): 0.414, 0.159, 0.139

C(=C\[C@H]1COc2cnccc21)/c1ccccc1, C15H13NO

30
C15H13NO
H 1.3362 1.7492 0.7475
H 0.5567 -0.0105 2.0589
C 0.2755 -0.5817 1.1792
H 2.3773 0.4290 -1.7816
C 0.2896 2.2531 -1.0416
C 2.4064 1.2724 -1.0876
C -1.5182 -3.8841 0.7530
C 1.1245 2.9019 -1.9365
C -0.3209 -1.8963 1.4436
H -2.5145 3.8703 -1.9364
C 0.6298 3.8765 -2.7863
C -0.9928 -2.6335 0.4620
H -1.8034 -5.3946 2.2555
O 2.4199 2.4903 -1.8627
C -1.0501 2.5865 -1.0182
C 1.1272 1.2969 -0.2259
H -0.6403 -4.0976 4.0164
C -1.4743 3.5742 -1.9092
C -1.3905 -4.4215 2.0316
H 1.2683 4.3946 -3.4887
H -1.1197 -2.2220 -0.5297
H 3.3224 1.2359 -0.5069
C -0.2132 -2.4403 2.7258
N -0.6674 4.2057 -2.7649
H 0.2781 -0.6024 -0.9278
H -2.0363 -4.4389 -0.0164
C 0.5210 -0.0519 -0.0243
C -0.7390 -3.6933 3.0191
H -1.7475 2.1079 -0.3446
H 0.2952 -1.8758 3.4968

Frequencies (harmonic, cm-1): 20, 34, 52, 86, 123, 157, 216, 241, 256, 306, 338, 409, 424, 444, 498, 522, 552, 563, 614, 628, 630, 696, 703, 755, 758, 805, 842, 851, 853, 858, 882, 926, 931, 973, 982, 988, 992, 1007, 1017, 1019, 1047, 1050, 1061, 1099, 1137, 1172, 1177, 1201, 1201, 1230, 1233, 1245, 1263, 1287, 1297, 1323, 1331, 1333, 1356, 1374, 1401, 1454, 1484, 1510, 1524, 1533, 1627, 1632, 1645, 1651, 1706, 3032, 3041, 3138, 3144, 3147, 3174, 3178, 3182, 3189, 3191, 3198, 3200, 3210
Zero-point energy: 637 kJ/mol
Entropy at 298.15 K (vibrations below 60 cm^-1 counted as 60): 486.9 J/(mol K)
Rotational constants (GHz): 1.285, 0.192, 0.178

C(=C/[C@H]1CS[C@H]2CCCC[C@H]2c2[nH]cnc21)/c1ncccn1, C17H20N4S

42
C17H20N4S
H 2.2089 -4.3383 0.6958
C -0.3315 0.4855 1.2771
H -0.6854 -1.6654 3.5583
N -0.4917 1.2666 2.4056
H 1.2876 -4.3438 2.9741
C -0.1988 1.1512 -0.0678
H -1.9421 1.3668 -4.2148
C 2.2744 -3.4205 1.2879
H -1.1320 1.0387 -0.6206
C -0.3938 -0.8528 1.6118
H 2.8443 -2.2399 -0.4391
H 0.0678 4.6228 -0.4764
C -1.7842 2.3363 -3.7590
C 0.8941 0.5296 -0.9438
N -1.3129 4.7178 -2.5334
C 0.7044 -2.2220 -0.2453
C -0.9221 3.5349 -2.0251
C -2.2398 3.4985 -4.3605
H -1.3479 -2.2420 0.3306
C -0.3831 -2.1465 0.8371
H -2.7681 3.4842 -5.3011
C -0.2064 3.6132 -0.7496
C -1.9663 4.6829 -3.6909
C -0.1986 -3.3701 1.7517
H -0.7957 0.6990 4.4329
H 0.5635 -3.1860 -0.7463
H 2.2562 -1.2967 0.9264
H 3.2652 -3.4065 1.7435
C 0.0960 2.6169 0.0975
H 1.8465 0.4837 -0.4149
N -0.6052 -0.8522 2.9777
H -2.2780 5.6382 -4.0940
H -0.9743 -3.4012 2.5209
H 0.6135 2.8900 1.0074
H 1.0248 1.1519 -1.8266
S 0.4830 -1.0836 -1.6319
C 2.1036 -2.2188 0.3604
N -1.1246 2.3399 -2.6019
C 1.1984 -3.4408 2.3684
H -0.3583 -4.2620 1.1406
C -0.6509 0.4321 3.4004
H 1.3596 -2.5917 3.0371

Frequencies (harmonic, cm-1): 18, 22, 51, 64, 96, 120, 158, 163, 191, 216, 223, 236, 261, 291, 299, 344, 363, 381, 398, 406, 426, 460, 485, 526, 530, 548, 567, 589, 632, 640, 668, 708, 714, 747, 766, 774, 799, 811, 817, 837, 839, 855, 864, 907, 917, 919, 950, 967, 1004, 1005, 1006, 1009, 1020, 1030, 1048, 1071, 1075, 1093, 1099, 1105, 1112, 1119, 1144, 1160, 1185, 1202, 1207, 1235, 1251, 1258, 1265, 1271, 1275, 1282, 1305, 1316, 1324, 1327, 1328, 1340, 1357, 1366, 1378, 1385, 1392, 1405, 1426, 1448, 1468, 1474, 1484, 1490, 1494, 1503, 1518, 1522, 1600, 1601, 1620, 1685, 3013, 3020, 3020, 3031, 3034, 3038, 3057, 3062, 3070, 3078, 3084, 3094, 3125, 3171, 3173, 3179, 3198, 3220, 3258, 3680
Zero-point energy: 923 kJ/mol
Entropy at 298.15 K (vibrations below 60 cm^-1 counted as 60): 570.0 J/(mol K)
Rotational constants (GHz): 0.571, 0.151, 0.131

C(=C/[C@H]1CS[C@H]2CCCC[C@@H]2c2[nH]cnc21)/c1ncccn1, C17H20N4S

42
C17H20N4S
H 4.4196 0.9563 2.6050
H 1.3105 -2.8425 0.6829
C 1.9401 -0.1079 0.9005
H 0.2055 -1.1707 -6.5093
H 2.1578 1.6271 3.5254
C 2.3466 -1.3014 -1.2407
C -2.0341 2.4553 2.4805
N 3.3063 -0.0308 1.0851
H -2.9402 1.8069 0.6454
C 1.3217 -0.8795 -0.2296
C 3.4741 0.6895 2.1660
C -0.1587 0.7892 2.2167
C -1.2159 -0.9560 -4.9014
C -1.2979 -0.9505 -3.5182
H -3.9902 1.6455 2.0424
C -2.9603 1.5278 1.7033
N 1.1300 -1.3162 -4.6821
C 0.9483 -1.2875 -3.3494
H 0.5877 -0.2609 -0.7385
C -2.5322 0.0694 1.8392
H -0.3086 0.5072 3.2677
H -1.0157 0.1416 0.3399
C 0.5909 -2.1400 0.2615
C 0.0493 -1.1476 -5.4381
H -2.6333 -0.2503 2.8813
H -2.1264 2.2432 3.5499
H -2.0872 -0.8266 -5.5246
H 3.3375 -1.4798 -0.8434
H 0.0765 2.9014 2.6370
H -0.4579 2.5411 1.0064
N -0.2336 -1.1149 -2.7345
H 3.0166 -1.7777 -3.1582
C -1.0832 -0.1200 1.3976
C 2.1673 -1.4803 -2.5586
H -2.2469 -0.8175 -3.0137
S -0.6439 -1.8718 1.5782
N 2.2863 1.0827 2.6921
H -2.3293 3.4954 2.3362
H -3.1749 -0.5786 1.2436
H 0.0992 -2.6019 -0.5914
C 1.2834 0.5762 1.8931
C -0.5846 2.2553 2.0549

Frequencies (harmonic, cm-1): 22, 31, 40, 58, 95, 111, 125, 144, 175, 192, 203, 225, 260, 286, 303, 338, 345, 365, 394, 405, 412, 456, 482, 493, 506, 520, 551, 568, 638, 648, 670, 715, 724, 755, 769, 781, 792, 811, 814, 834, 844, 858, 864, 888, 930, 942, 960, 968, 1003, 1003, 1006, 1008, 1018, 1038, 1063, 1066, 1073, 1094, 1107, 1114, 1118, 1123, 1132, 1154, 1179, 1204, 1209, 1227, 1238, 1247, 1269, 1274, 1278, 1296, 1303, 1313, 1326, 1333, 1345, 1346, 1361, 1370, 1374, 1383, 1389, 1416, 1426, 1468, 1471, 1472, 1484, 1489, 1491, 1494, 1506, 1522, 1600, 1620, 1631, 1688, 2980, 3017, 3019, 3021, 3024, 3057, 3058, 3066, 3077, 3081, 3092, 3111, 3124, 3168, 3173, 3177, 3196, 3220, 3260, 3666
Zero-point energy: 921 kJ/mol
Entropy at 298.15 K (vibrations below 60 cm^-1 counted as 60): 579.2 J/(mol K)
Rotational constants (GHz): 0.377, 0.185, 0.148

C(=C/[C@H]1CSc2ccoc21)/[C@H]1CC[C@@H]2CCC[C@@H]2C1, C17H22OS

41
C17H22OS
H -2.2488 -1.1070 3.5957
O 2.0357 1.7331 -1.2031
H -2.5761 -2.1062 1.1966
C 0.6783 3.4632 -0.6924
C -1.1865 -0.9486 3.4067
C 0.7843 -1.4703 -1.9572
C -0.8392 0.5360 3.1717
H 0.3000 4.3457 -0.2083
H -0.5248 -2.7280 2.3256
H 1.1881 1.1706 -4.0235
H -0.1473 -0.0407 -0.6900
C -1.6807 -1.5172 0.9878
H -1.7858 -1.8489 -1.1480
H -0.7602 -2.9912 -0.2923
S -1.2973 2.7091 -2.8116
C 0.3017 0.5396 2.1272
H -0.0187 1.0384 1.2113
H 2.6209 3.0181 0.3146
H -1.1688 0.8729 -4.3848
C 0.0869 2.6882 -1.7386
H 1.5775 -2.2652 0.4569
H 1.3479 -1.2685 2.6093
H 1.4541 -1.1380 -3.8959
H 2.0579 -0.5845 0.2775
H -1.7049 1.0782 2.7931
H -0.6394 -1.3269 4.2720
H -1.4122 0.3041 -2.7212
C 0.1739 -1.0836 -0.6471
H 1.0875 -2.5114 -2.0343
C 0.6245 -0.9404 1.8564
C -1.0584 -1.9377 -0.3382
C 1.8503 2.8324 -0.4104
C 1.0032 -0.6887 -3.0196
H 1.1839 1.0749 2.4775
C 0.9389 1.6718 -1.9957
H -0.5448 1.0240 4.0992
C -0.8623 1.0020 -3.3503
C 0.6588 0.7736 -3.1504
C 1.2043 -1.2356 0.4775
H -2.0049 -0.4745 0.9088
C -0.6975 -1.6628 2.1475

Frequencies (harmonic, cm-1): 22, 38, 48, 69, 90, 108, 149, 176, 178, 228, 249, 253, 310, 322, 328, 365, 400, 445, 462, 485, 527, 554, 600, 604, 622, 633, 657, 669, 715, 733, 757, 769, 793, 799, 825, 853, 855, 903, 906, 908, 926, 941, 948, 961, 994, 998, 1003, 1012, 1030, 1045, 1056, 1068, 1068, 1076, 1107, 1114, 1135, 1154, 1161, 1177, 1210, 1228, 1232, 1234, 1243, 1250, 1263, 1284, 1298, 1302, 1308, 1312, 1322, 1327, 1332, 1340, 1348, 1363, 1373, 1378, 1387, 1401, 1407, 1433, 1445, 1479, 1484, 1490, 1493, 1497, 1502, 1521, 1524, 1623, 1700, 3005, 3005, 3006, 3015, 3019, 3030, 3044, 3047, 3053, 3062, 3064, 3068, 3072, 3074, 3082, 3091, 3111, 3123, 3142, 3166, 3264, 3289
Zero-point energy: 936 kJ/mol
Entropy at 298.15 K (vibrations below 60 cm^-1 counted as 60): 544.3 J/(mol K)
Rotational constants (GHz): 0.541, 0.262, 0.233